Deprotonation enthalpy by substituent, calculated (gas phase, 298.15 K, from a machine-learned potential, ±1.8 kJ/mol)

substituent: molecule; product; deprotonation enthalpy (kJ/mol)
nitro: CCOC[N+](=O)[O-]; CCO[CH-][N+](=O)[O-]; 1495.1
formyl: CCOCC=O; CCO[CH-]C=O; 1515.6
acetyl: CCOCC(C)=O; CCO[CH-]C(C)=O; 1529.6
carboxy: CCOCC(=O)O; CCO[CH-]C(=O)O; 1542.5
methylsulfonyl: CCOCS(C)(=O)=O; CCO[CH-]S(C)(=O)=O; 1543.7
methoxycarbonyl: CCOCC(=O)OC; CCO[CH-]C(=O)OC; 1555.2
cyano: CCOCC#N; CCO[CH-]C#N; 1564.5
carbamoyl: CCOCC(N)=O; CCO[CH-]C(N)=O; 1576.9